# Calculated reaction thermochemistry (isolated molecules, 298.15 K, machine-learned potential, ±0.8 kcal/mol)

reaction	heat of reaction (kcal/mol)	Gibbs energy of reaction (kcal/mol)	log10 K
N#Cc1cccc(CC(Cl)CCc2ccccc2)c1 -> N#Cc1cccc(C=CCCc2ccccc2)c1 + hydrogen chloride (Cl)	13.5	2.7	-2.0
N#Cc1cccc(CC(Br)CCc2ccccc2)c1 -> N#Cc1cccc(C=CCCc2ccccc2)c1 + hydrogen bromide (Br)	16.4	5.5	-4.0
CP(C)C1CC(CS(N)(=O)=O)C1O + hydrogen chloride (Cl) -> CP(C)C1CC(CS(N)(=O)=O)C1Cl + water (O)	-2.4	-3.4	2.5
CP(C)CCC(CCl)CS(N)(=O)=O -> CP(C)C1CC(CS(N)(=O)=O)C1Cl + hydrogen ([H][H])	28.9	21.3	-15.6
CN(C)c1n[nH]c(C2CC2)c1Cl + hydrogen chloride (Cl) -> CN(C)c1cc(C2CC2)[nH]n1 + chlorine (ClCl)	26.1	25.3	-18.5
CC(C)c1cc(N(C)C)n[nH]1 -> CN(C)c1cc(C2CC2)[nH]n1 + hydrogen ([H][H])	37.2	29.2	-21.4
Fc1cnc(C(Cl)c2ccccc2)cn1 + hydrogen chloride (Cl) -> Fc1cnc(Cc2ccccc2)cn1 + chlorine (ClCl)	26.8	26.1	-19.1
Fc1cnc(Cc2cccc(Cl)c2)cn1 + hydrogen chloride (Cl) -> Fc1cnc(Cc2ccccc2)cn1 + chlorine (ClCl)	29.4	28.7	-21.0
C=Cc1cc([N+](=O)[O-])c(OC)nn1 + water (O) -> C=Cc1ccc(OC)nn1 + nitric acid (O[N+](=O)[O-])	21.6	20.4	-14.9
COc1ccc(CCO)nn1 -> C=Cc1ccc(OC)nn1 + water (O)	9.5	-2.1	1.5
acetic acid (CC(=O)O) + NC1COC(O[N+](=O)[O-])C1 -> CC(=O)NC1COC(O[N+](=O)[O-])C1 + water (O)	-6.1	-4.7	3.4
ethane (CC) + O=CNC1COC(O[N+](=O)[O-])C1 -> CC(=O)NC1COC(O[N+](=O)[O-])C1 + methane (C)	-9.2	-9.0	6.6